Computed reaction enthalpies from bond strengths (gas phase, 298.15 K, bond dissociation enthalpies in kcal/mol, from a machine-learned potential, ±0.5 kcal/mol)

NCCC(=O)NCF + hydrogen peroxide, OO → hydroxylamine, NO + O=C(CCO)NCF: ΔH -21.7 kcal/mol
  broken: N-C in NCCC(=O)NCF 88.7, O-O in hydrogen peroxide, OO 50.1
  formed: N-O in hydroxylamine, NO 63.6, C-O in O=C(CCO)NCF 96.9